**Computed electron affinities of radicals (gas phase, 298.15 K, ±2 kJ/mol)**

radical: anion, electron affinity (kJ/mol)
CC1CC2CCCC2CC[N]1: CC1CC2CCCC2CC[N-]1, 85